Bond dissociation enthalpy by substituent (calculated, gas phase, 298.15 K, ±1.9 kJ/mol):

{"substituent": "ethynyl", "molecule": "C#CCOCNC(C)=O", "product": "C#CCO[CH]NC(C)=O + [H]", "bond_dissociation_enthalpy_kj_per_mol": 398.7}
{"substituent": "methylsulfonyl", "molecule": "CC(=O)NCOCS(C)(=O)=O", "product": "CC(=O)N[CH]OCS(C)(=O)=O + [H]", "bond_dissociation_enthalpy_kj_per_mol": 405.2}
{"substituent": "acetyl", "molecule": "CC(=O)COCNC(C)=O", "product": "CC(=O)CO[CH]NC(C)=O + [H]", "bond_dissociation_enthalpy_kj_per_mol": 401.7}
{"substituent": "H", "molecule": "COCNC(C)=O", "product": "CO[CH]NC(C)=O + [H]", "bond_dissociation_enthalpy_kj_per_mol": 396.2}
{"substituent": "acetoxy", "molecule": "CC(=O)NCOCOC(C)=O", "product": "CC(=O)N[CH]OCOC(C)=O + [H]", "bond_dissociation_enthalpy_kj_per_mol": 405.4}

{"substituent": "chloro", "molecule": "ClCCCCCCl", "product": "Cl[CH]CCCCCl + [H]", "bond_dissociation_enthalpy_kj_per_mol": 406.4}
{"substituent": "isopropyl", "molecule": "CC(C)CCCCCCl", "product": "CC(C)CCCC[CH]Cl + [H]", "bond_dissociation_enthalpy_kj_per_mol": 407.8}
{"substituent": "H", "molecule": "CCCCCCl", "product": "CCCC[CH]Cl + [H]", "bond_dissociation_enthalpy_kj_per_mol": 408.0}
{"substituent": "ethynyl", "molecule": "C#CCCCCCCl", "product": "C#CCCCC[CH]Cl + [H]", "bond_dissociation_enthalpy_kj_per_mol": 408.4}
{"substituent": "methoxy", "molecule": "COCCCCCCl", "product": "COCCCC[CH]Cl + [H]", "bond_dissociation_enthalpy_kj_per_mol": 407.9}